Relaxed molecules: calculated positions (Å); atoms in the order of the SMILES, hydrogens last

**O=C1N[C@@H]([N+](=O)[O-])[C@H]1Cc1ccccc1**

{"atoms": ["O", "C", "N", "C", "N", "O", "O", "C", "C", "C", "C", "C", "C", "C", "C", "H", "H", "H", "H", "H", "H", "H", "H", "H", "H"],
 "positions": [[-0.341, 2.642, -3.084], [-0.665, 1.598, -2.6], [-1.227, 0.45, -3.124], [-1.185, -0.296, -1.91], [-0.182, -1.429, -1.924], [0.803, -1.316, -2.634], [-0.429, -2.367, -1.185], [-0.652, 0.981, -1.189], [0.684, 0.976, -0.464], [0.616, 0.306, 0.885], [1.233, -0.922, 1.105], [1.148, -1.544, 2.347], [0.447, -0.941, 3.383], [-0.169, 0.289, 3.174], [-0.083, 0.907, 1.934], [-1.402, 0.16, -4.072], [-2.105, -0.747, -1.555], [-1.433, 1.409, -0.561], [1.445, 0.506, -1.085], [0.972, 2.023, -0.349], [1.778, -1.399, 0.302], [1.629, -2.5, 2.501], [0.382, -1.423, 4.348], [-0.709, 0.769, 3.978], [-0.555, 1.87, 1.78]]}

Bonds of each atom but hydrogen, with their lengths:
O1: C2 1.195
C2: O1 1.195, N3 1.381, C8 1.540
N3: C2 1.381, C4 1.426, H16 1.007
C4: N3 1.426, N5 1.513, C8 1.560, H17 1.084
N5: C4 1.513, O6 1.219, O7 1.219
O6: N5 1.219
O7: N5 1.219
C8: C2 1.540, C4 1.560, C9 1.520, H18 1.090
C9: C8 1.520, C10 1.508, H19 1.089, H20 1.092
C10: C9 1.508, C11 1.392, C15 1.396
C11: C10 1.392, C12 1.392, H21 1.081
C12: C11 1.392, C13 1.389, H22 1.081
C13: C12 1.389, C14 1.391, H23 1.081
C14: C13 1.391, C15 1.388, H24 1.081
C15: C10 1.396, C14 1.388, H25 1.083

Angles: O1–C2–N3 133°, O1–C2–C8 136°, N3–C2–C8 91°, C2–N3–C4 96°, N3–C4–N5 114°, N3–C4–C8 89°, N5–C4–C8 113°, C4–N5–O6 118°, C4–N5–O7 116°, O6–N5–O7 126°, C2–C8–C4 84°, C2–C8–C9 116°, C4–C8–C9 121°, C8–C9–C10 113°, C9–C10–C11 121°, C9–C10–C15 120°, C11–C10–C15 119°, C10–C11–C12 121°, C11–C12–C13 120°, C12–C13–C14 120°, C13–C14–C15 120°, C10–C15–C14 121°

C4 [C@@H]: H17, N5, C8 clockwise seen from N3

**O=C1OC[C@@H](CO)[C@H]1[C@@H]1CO1**

{"atoms": ["O", "C", "O", "C", "C", "C", "O", "C", "C", "C", "O", "H", "H", "H", "H", "H", "H", "H", "H", "H", "H"],
 "positions": [[-1.722, 0.159, 1.954], [-1.173, -0.445, 1.077], [-1.823, -1.319, 0.29], [-0.948, -1.884, -0.699], [0.32, -1.025, -0.712], [0.259, 0.028, -1.816], [-0.917, 0.804, -1.755], [0.305, -0.442, 0.709], [1.051, 0.851, 0.891], [0.624, 1.945, 1.763], [0.474, 2.038, 0.334], [-0.747, -2.917, -0.418], [-1.478, -1.855, -1.647], [1.203, -1.644, -0.875], [1.152, 0.659, -1.787], [0.247, -0.484, -2.778], [-0.778, 1.48, -1.081], [0.76, -1.17, 1.39], [2.115, 0.768, 0.688], [1.38, 2.606, 2.165], [-0.303, 1.85, 2.305]]}

Bonds of each atom but hydrogen, with their lengths:
O1: C2 1.198
C2: O1 1.198, O3 1.344, C8 1.523
O3: C2 1.344, C4 1.436
C4: O3 1.436, C5 1.532, H12 1.089, H13 1.086
C5: C4 1.532, C6 1.527, C8 1.536, H14 1.091
C6: C5 1.527, O7 1.410, H15 1.094, H16 1.090
O7: C6 1.410, H17 0.965
C8: C2 1.523, C5 1.536, C9 1.504, H18 1.096
C9: C8 1.504, C10 1.463, O11 1.433, H19 1.086
C10: C9 1.463, O11 1.440, H20 1.082, H21 1.078
O11: C9 1.433, C10 1.440

Angles: O1–C2–O3 122°, O1–C2–C8 128°, O3–C2–C8 109°, C2–O3–C4 111°, O3–C4–C5 107°, C4–C5–C6 111°, C4–C5–C8 101°, C6–C5–C8 114°, C5–C6–O7 112°, C2–C8–C5 103°, C2–C8–C9 117°, C5–C8–C9 116°, C8–C9–C10 125°, C8–C9–O11 118°, C10–C9–O11 60°, C9–C10–O11 59°, C9–O11–C10 61°

C5 [C@@H]: H14, C6, C8 clockwise seen from C4

**O=C(O)CCCc1ccc([N+](=O)[O-])cc1**

{"atoms": ["O", "C", "O", "C", "C", "C", "C", "C", "C", "C", "N", "O", "O", "C", "C", "H", "H", "H", "H", "H", "H", "H", "H", "H", "H", "H"],
 "positions": [[3.051, -1.978, -0.726], [1.942, -2.196, -1.141], [1.376, -3.418, -1.083], [1.026, -1.195, -1.786], [1.565, 0.226, -1.747], [1.636, 0.823, -0.337], [0.295, 0.858, 0.34], [-0.682, 1.767, -0.074], [-1.939, 1.786, 0.51], [-2.211, 0.877, 1.521], [-3.539, 0.884, 2.144], [-4.354, 1.696, 1.73], [-3.751, 0.078, 3.038], [-1.269, -0.038, 1.963], [-0.016, -0.038, 1.362], [2.031, -4.003, -0.681], [0.051, -1.271, -1.302], [0.875, -1.525, -2.816], [0.922, 0.852, -2.37], [2.562, 0.246, -2.187], [2.031, 1.837, -0.41], [2.339, 0.245, 0.261], [-0.454, 2.474, -0.861], [-2.701, 2.485, 0.202], [-1.521, -0.726, 2.755], [0.733, -0.744, 1.696]]}

Bonds of each atom but hydrogen, with their lengths:
O1: C2 1.204
C2: O1 1.204, O3 1.348, C4 1.502
O3: C2 1.348, H16 0.966
C4: C2 1.502, C5 1.520, H17 1.091, H18 1.092
C5: C4 1.520, C6 1.533, H19 1.092, H20 1.090
C6: C5 1.533, C7 1.503, H21 1.091, H22 1.089
C7: C6 1.503, C8 1.397, C15 1.394
C8: C7 1.397, C9 1.386, H23 1.082
C9: C8 1.386, C10 1.387, H24 1.079
C10: C9 1.387, N11 1.467, C14 1.386
N11: C10 1.467, O12 1.223, O13 1.222
O12: N11 1.223
O13: N11 1.222
C14: C10 1.386, C15 1.390, H25 1.079
C15: C7 1.394, C14 1.390, H26 1.082

Angles: O1–C2–O3 122°, O1–C2–C4 126°, O3–C2–C4 111°, C2–C4–C5 113°, C4–C5–C6 114°, C5–C6–C7 112°, C6–C7–C8 120°, C6–C7–C15 121°, C8–C7–C15 119°, C7–C8–C9 121°, C8–C9–C10 118°, C9–C10–N11 119°, C9–C10–C14 122°, N11–C10–C14 119°, C10–N11–O12 118°, C10–N11–O13 118°, O12–N11–O13 125°, C10–C14–C15 118°, C7–C15–C14 121°

**C#CCC[C@@H](C)Br**

{"atoms": ["C", "C", "C", "C", "C", "C", "Br", "H", "H", "H", "H", "H", "H", "H", "H", "H"],
 "positions": [[-3.014, 0.451, -0.121], [-1.958, 0.645, -0.669], [-0.656, 0.847, -1.303], [0.398, -0.129, -0.779], [0.652, -0.035, 0.712], [1.6, -1.101, 1.212], [1.403, 1.73, 1.144], [-3.952, 0.297, 0.352], [-0.761, 0.721, -2.381], [-0.327, 1.87, -1.127], [0.07, -1.151, -0.984], [1.336, 0.03, -1.314], [-0.288, -0.053, 1.259], [1.784, -0.995, 2.278], [2.554, -1.045, 0.689], [1.161, -2.083, 1.03]]}

Bonds of each atom but hydrogen, with their lengths:
C1: C2 1.205, H8 1.062
C2: C1 1.205, C3 1.462
C3: C2 1.462, C4 1.529, H9 1.090, H10 1.089
C4: C3 1.529, C5 1.515, H11 1.093, H12 1.091
C5: C4 1.515, C6 1.512, Br7 1.966, H13 1.088
C6: C5 1.512, H14 1.087, H15 1.089, H16 1.091
Br7: C5 1.966

Angles: C1–C2–C3 178°, C2–C3–C4 112°, C3–C4–C5 114°, C4–C5–C6 113°, C4–C5–Br7 110°, C6–C5–Br7 109°

C5 [C@@H]: H13, C6, Br7 clockwise seen from C4

**N#CC[C@@H]1N[C@H]1CF**

{"atoms": ["N", "C", "C", "C", "N", "C", "C", "F", "H", "H", "H", "H", "H", "H", "H"],
 "positions": [[-2.098, -1.759, 2.105], [-1.167, -1.082, 1.998], [0.009, -0.229, 1.822], [0.484, -0.235, 0.39], [1.187, 0.987, -0.024], [-0.124, 0.667, -0.601], [-0.222, 0.263, -2.041], [0.858, -0.541, -2.379], [-0.245, 0.79, 2.11], [0.798, -0.573, 2.49], [0.864, -1.177, 0.018], [1.909, 0.736, -0.691], [-0.923, 1.325, -0.279], [-0.196, 1.134, -2.695], [-1.133, -0.305, -2.224]]}

Bonds of each atom but hydrogen, with their lengths:
N1: C2 1.156
C2: N1 1.156, C3 1.463
C3: C2 1.463, C4 1.509, H9 1.089, H10 1.090
C4: C3 1.509, N5 1.469, C6 1.472, H11 1.082
N5: C4 1.469, C6 1.468, H12 1.014
C6: C4 1.472, N5 1.468, C7 1.499, H13 1.084
C7: C6 1.499, F8 1.388, H14 1.090, H15 1.089
F8: C7 1.388

Angles: N1–C2–C3 178°, C2–C3–C4 111°, C3–C4–N5 115°, C3–C4–C6 120°, N5–C4–C6 60°, C4–N5–C6 60°, C4–C6–N5 60°, C4–C6–C7 121°, N5–C6–C7 120°, C6–C7–F8 110°

**C=C/C=C(/C(=O)COC)[Si](C)(C)C**

{"atoms": ["C", "C", "C", "C", "C", "O", "C", "O", "C", "Si", "C", "C", "C", "H", "H", "H", "H", "H", "H", "H", "H", "H", "H", "H", "H", "H", "H", "H", "H", "H", "H"],
 "positions": [[-3.512, -1.068, 1.071], [-2.19, -0.842, 1.092], [-1.565, 0.083, 0.165], [-0.252, 0.412, 0.087], [0.116, 1.481, -0.876], [1.158, 2.102, -0.745], [-0.805, 1.862, -2.04], [-1.374, 0.776, -2.728], [-0.387, -0.007, -3.369], [1.222, -0.214, 1.103], [2.595, -0.638, -0.09], [1.751, 1.098, 2.315], [0.842, -1.779, 2.062], [-3.975, -1.754, 1.763], [-4.151, -0.568, 0.356], [-1.574, -1.352, 1.815], [-2.261, 0.552, -0.522], [-0.205, 2.488, -2.707], [-1.631, 2.461, -1.653], [0.284, -0.475, -2.644], [0.208, 0.602, -4.056], [-0.905, -0.781, -3.926], [2.897, 0.227, -0.677], [3.466, -0.998, 0.461], [2.29, -1.432, -0.774], [2.047, 2.008, 1.795], [0.938, 1.342, 3.001], [2.596, 0.748, 2.912], [0.388, -2.554, 1.443], [0.201, -1.604, 2.927], [1.789, -2.173, 2.438]]}

Bonds of each atom but hydrogen, with their lengths:
C1: C2 1.341, H14 1.079, H15 1.081
C2: C1 1.341, C3 1.451, H16 1.078
C3: C2 1.451, C4 1.356, H17 1.085
C4: C3 1.356, C5 1.485, Si10 1.897
C5: C4 1.485, O6 1.220, C7 1.532
O6: C5 1.220
C7: C5 1.532, O8 1.406, H18 1.094, H19 1.091
O8: C7 1.406, C9 1.414
C9: O8 1.414, H20 1.093, H21 1.094, H22 1.085
Si10: C4 1.897, C11 1.868, C12 1.863, C13 1.874
C11: Si10 1.868, H23 1.088, H24 1.092, H25 1.091
C12: Si10 1.863, H26 1.089, H27 1.091, H28 1.092
C13: Si10 1.874, H29 1.091, H30 1.091, H31 1.092

Angles: C1–C2–C3 121°, C2–C3–C4 127°, C3–C4–C5 117°, C3–C4–Si10 130°, C5–C4–Si10 113°, C4–C5–O6 121°, C4–C5–C7 122°, O6–C5–C7 118°, C5–C7–O8 115°, C7–O8–C9 112°, C4–Si10–C11 108°, C4–Si10–C12 110°, C4–Si10–C13 113°, C11–Si10–C12 112°, C11–Si10–C13 107°, C12–Si10–C13 108°

C3=C4 Z: C2 and Si10 on the same side

**FC(F)(F)O/C=C/[C@@H]1C[C@H]1c1ccco1**

{"atoms": ["F", "C", "F", "F", "O", "C", "C", "C", "C", "C", "C", "C", "C", "C", "O", "H", "H", "H", "H", "H", "H", "H", "H", "H"],
 "positions": [[-1.305, 3.268, 3.541], [-1.09, 4.01, 2.451], [-0.556, 5.156, 2.822], [-2.283, 4.249, 1.906], [-0.246, 3.417, 1.59], [-0.666, 2.188, 1.092], [-0.008, 1.634, 0.083], [-0.347, 0.309, -0.474], [-1.078, -0.726, 0.327], [0.388, -0.919, 0.028], [0.828, -1.95, -0.912], [1.938, -2.729, -0.975], [1.792, -3.546, -2.144], [0.608, -3.199, -2.699], [0.002, -2.225, -1.961], [-1.517, 1.747, 1.588], [0.822, 2.175, -0.353], [-0.543, 0.291, -1.538], [-1.342, -0.504, 1.349], [-1.77, -1.36, -0.206], [1.07, -0.755, 0.85], [2.755, -2.722, -0.276], [2.475, -4.287, -2.517], [0.074, -3.525, -3.571]]}

Bonds of each atom but hydrogen, with their lengths:
F1: C2 1.336
C2: F1 1.336, F3 1.318, F4 1.333, O5 1.344
F3: C2 1.318
F4: C2 1.333
O5: C2 1.344, C6 1.391
C6: O5 1.391, C7 1.326, H16 1.079
C7: C6 1.326, C8 1.477, H17 1.082
C8: C7 1.477, C9 1.499, C10 1.517, H18 1.082
C9: C8 1.499, C10 1.509, H19 1.079, H20 1.079
C10: C8 1.517, C9 1.509, C11 1.463, H21 1.081
C11: C10 1.463, C12 1.358, O15 1.363
C12: C11 1.358, C13 1.434, H22 1.075
C13: C12 1.434, C14 1.353, H23 1.075
C14: C13 1.353, O15 1.364, H24 1.073
O15: C11 1.363, C14 1.364

Angles: F1–C2–F3 109°, F1–C2–F4 107°, F1–C2–O5 112°, F3–C2–F4 109°, F3–C2–O5 108°, F4–C2–O5 112°, C2–O5–C6 115°, O5–C6–C7 119°, C6–C7–C8 123°, C7–C8–C9 122°, C7–C8–C10 119°, C9–C8–C10 60°, C8–C9–C10 61°, C8–C10–C9 59°, C8–C10–C11 120°, C9–C10–C11 121°, C10–C11–C12 133°, C10–C11–O15 117°, C12–C11–O15 110°, C11–C12–C13 106°, C12–C13–C14 106°, C13–C14–O15 110°, C11–O15–C14 107°

C6=C7 E: O5 and C8 on opposite sides

**CS(=O)(=O)C/C(=N\O)C1CC1**

{"atoms": ["C", "S", "O", "O", "C", "C", "N", "O", "C", "C", "C", "H", "H", "H", "H", "H", "H", "H", "H", "H", "H", "H"],
 "positions": [[-2.479, -0.133, -1.382], [-1.882, 1.188, -0.379], [-0.995, 1.987, -1.175], [-2.995, 1.798, 0.283], [-0.906, 0.376, 0.879], [0.296, -0.326, 0.32], [0.334, -1.583, 0.079], [-0.882, -2.217, 0.397], [1.514, 0.477, 0.082], [2.626, 0.401, 1.109], [2.812, -0.183, -0.261], [-1.636, -0.678, -1.795], [-3.109, -0.779, -0.78], [-3.052, 0.345, -2.173], [-1.566, -0.296, 1.418], [-0.602, 1.2, 1.525], [-0.678, -3.137, 0.217], [1.314, 1.449, -0.345], [2.486, -0.291, 1.926], [3.139, 1.318, 1.355], [2.805, -1.257, -0.35], [3.457, 0.341, -0.949]]}

Bonds of each atom but hydrogen, with their lengths:
C1: S2 1.763, H12 1.085, H13 1.085, H14 1.087
S2: C1 1.763, O3 1.435, O4 1.431, C5 1.787
O3: S2 1.435
O4: S2 1.431
C5: S2 1.787, C6 1.500, H15 1.085, H16 1.090
C6: C5 1.500, N7 1.280, C9 1.478
N7: C6 1.280, O8 1.408
O8: N7 1.408, H17 0.959
C9: C6 1.478, C10 1.516, C11 1.496, H18 1.080
C10: C9 1.516, C11 1.501, H19 1.080, H20 1.079
C11: C9 1.496, C10 1.501, H21 1.078, H22 1.079

Angles: C1–S2–O3 108°, C1–S2–O4 109°, C1–S2–C5 104°, O3–S2–O4 120°, O3–S2–C5 108°, O4–S2–C5 107°, S2–C5–C6 113°, C5–C6–N7 124°, C5–C6–C9 118°, N7–C6–C9 119°, C6–N7–O8 112°, C6–C9–C10 118°, C6–C9–C11 121°, C10–C9–C11 60°, C9–C10–C11 59°, C9–C11–C10 61°

C6=N7 Z: C5 and O8 on the same side